Reaction energies (calculated, isolated molecules, 298.15 K, ±3 kJ/mol)

| reaction | type | ΔH (kJ/mol) | ΔG (kJ/mol) |
| --- | --- | --- | --- |
| CC(C)C(C(O)Cl)C1CC1 = CC(C)C(=CCl)C1CC1 + O | reverse of the addition of water to the C=C bond | 51 | 1 |
| CC(C)C(=CCl)C(C)C = CC(C)C(=CCl)C1CC1 + [H][H] | reverse of the opening of the three-membered ring with hydrogen | 149 | 117 |
| CC(C)C(C(Cl)Cl)C1CC1 = CC(C)C(=CCl)C1CC1 + Cl | reverse of the addition of hydrogen chloride to the C=C bond | 41 | -6 |
| CC(C)C(=CCl)C1CC1Cl + Cl = CC(C)C(=CCl)C1CC1 + ClCl | reverse of the chlorination of a saturated carbon | 120 | 118 |
| CC(C)C(O)(CCl)C1CC1 = CC(C)C(=CCl)C1CC1 + O | reverse of the addition of water to the C=C bond | 48 | -3 |
| CC(C)C(CCl)C1CC1 = CC(C)C(=CCl)C1CC1 + [H][H] | reverse of the hydrogenation of the C=C bond | 119 | 81 |
| CC(C)C(Br)(CCl)C1CC1 = CC(C)C(=CCl)C1CC1 + Br | reverse of the addition of hydrogen bromide to the C=C bond | 74 | 26 |
| CCCC(=CCl)C(C)C = CC(C)C(=CCl)C1CC1 + [H][H] | reverse of the opening of the three-membered ring with hydrogen | 152 | 120 |
| CN=C(C)C1CCCC(C(C)C)N1 + O = CC(=O)C1CCCC(C(C)C)N1 + CN | reverse of the imine formation with methylamine | 2 | -3 |
| CC(=O)C1(Cl)CCCC(C(C)C)N1 + Cl = CC(=O)C1CCCC(C(C)C)N1 + ClCl | reverse of the chlorination of a saturated carbon | 155 | 152 |
| CC(=NO)C1CCCC(C(C)C)N1 + O = CC(=O)C1CCCC(C(C)C)N1 + NO | reverse of the oxime formation | 43 | 37 |
| CC(C)C1CCCC(C(C)(O)O)N1 = CC(=O)C1CCCC(C(C)C)N1 + O | reverse of the hydration of the carbonyl group | 39 | -12 |
| CC + CC(C)C1CCCC(C=O)N1 = CC(=O)C1CCCC(C(C)C)N1 + C | reverse of the exchange of groups with methane | -41 | -37 |
| CC(=O)C1CCCC(C)N1 + CCC = CC(=O)C1CCCC(C(C)C)N1 + C | reverse of the exchange of groups with methane | -13 | -5 |
| COC(C)(O)C1CCCC(C(C)C)N1 = CC(=O)C1CCCC(C(C)C)N1 + CO | reverse of the addition of methanol to the carbonyl group | 51 | -7 |
| CC(C)C1CCCC(C(C)O)N1 = CC(=O)C1CCCC(C(C)C)N1 + [H][H] | reverse of the hydrogenation of the C=O bond | 67 | 28 |
| CC(=O)NCC(=O)O + CC(C)(C)CN = CC(=O)NCC(=O)NCC(C)(C)C + O | reverse of the hydrolysis of the C(=O)-N bond | -41 | -30 |
| CC(=O)NC(Cl)C(=O)NCC(C)(C)C + Cl = CC(=O)NCC(=O)NCC(C)(C)C + ClCl | reverse of the chlorination of a saturated carbon | 119 | 118 |
| CC(C)(C)CNC=O + CCNC(C)=O = CC(=O)NCC(=O)NCC(C)(C)C + C | reverse of the exchange of groups with methane | -46 | -31 |
| CC(=O)NCC(=O)NCC(C)(C)CCl + Cl = CC(=O)NCC(=O)NCC(C)(C)C + ClCl | reverse of the chlorination of a saturated carbon | 119 | 115 |
| CC(=O)O + CC(C)(C)CNC(=O)CN = CC(=O)NCC(=O)NCC(C)(C)C + O | reverse of the hydrolysis of the C(=O)-N bond | -27 | -17 |
| CS(=O)(=O)c1ccc2cccc(OCCl)c2c1 + Cl = COc1cccc2ccc(S(C)(=O)=O)cc12 + ClCl | reverse of the chlorination of a saturated carbon | 123 | 120 |
| COc1cccc2ccc(S(=O)(=O)CCl)cc12 + Cl = COc1cccc2ccc(S(C)(=O)=O)cc12 + ClCl | reverse of the chlorination of a saturated carbon | 98 | 94 |
| COc1ccc(Cl)c2ccc(S(C)(=O)=O)cc12 + Cl = COc1cccc2ccc(S(C)(=O)=O)cc12 + ClCl | reverse of the chlorination of the aromatic ring | 119 | 117 |
| COc1c([N+](=O)[O-])ccc2ccc(S(C)(=O)=O)cc12 + O = COc1cccc2ccc(S(C)(=O)=O)cc12 + O[N+](=O)[O-] | reverse of the nitration of the aromatic ring with nitric acid | 94 | 88 |
| COc1cccc2c([N+](=O)[O-])cc(S(C)(=O)=O)cc12 + O = COc1cccc2ccc(S(C)(=O)=O)cc12 + O[N+](=O)[O-] | reverse of the nitration of the aromatic ring with nitric acid | 105 | 99 |
| COc1cccc2c(Cl)cc(S(C)(=O)=O)cc12 + Cl = COc1cccc2ccc(S(C)(=O)=O)cc12 + ClCl | reverse of the chlorination of the aromatic ring | 119 | 117 |